Proton affinities, computed (gas phase, 298.15 K, from a machine-learned potential, ±1.7 kJ/mol):

COC(=O)C=N

ion formed       atom  proton affinity (kJ/mol)
COC(=O)C=[NH2+]  N     868.1
COC(=[OH+])C=N   O     790.6
C[OH+]C(=O)C=N   O     690.4

COC=N

ion formed  atom  proton affinity (kJ/mol)
C[OH+]C=N   O     735.2

COCC=N

ion formed   atom  proton affinity (kJ/mol)
COCC=[NH2+]  N     926.9

CP(C)C=N

ion formed     atom  proton affinity (kJ/mol)
CP(C)C=[NH2+]  N     934.0
C[PH+](C)C=N   P     921.9

CS(=O)(=O)C=N

ion formed          atom  proton affinity (kJ/mol)
CS(=O)(=O)C=[NH2+]  N     831.0
CS(=O)(=[OH+])C=N   O     790.5

Cc1ccc(C=N)cc1

ion formed           atom  proton affinity (kJ/mol)
Cc1ccc(C=[NH2+])cc1  N     950.2

N=CBr

ion formed  atom  proton affinity (kJ/mol)
[NH2+]=CBr  N     839.2

N=CC1CCC1

ion formed      atom  proton affinity (kJ/mol)
[NH2+]=CC1CCC1  N     927.1